Calculated bonds broken and formed (gas phase, 298.15 K, bond dissociation enthalpies in kcal/mol, ±0.5 kcal/mol):

COC(=S)CBr + CCl -> CCOC(=S)CBr + Cl; broken C-H in COC(=S)CBr 99.4, C-Cl in CCl 83.6; formed C-C in CCOC(=S)CBr 90.7, H-Cl in Cl 103.0; ΔH 183.0 - 193.7 = -10.7 kcal/mol

COC(=S)CC(N)=O + OO -> COO + NC(=O)CC(O)=S; broken O-C in COC(=S)CC(N)=O 95.5, O-O in OO 50.1; formed O-O in COO 44.1, C-O in NC(=O)CC(O)=S 104.4; ΔH 145.6 - 148.5 = -2.9 kcal/mol

COC(=S)CC1CCC1 + OO -> COO + OC(=S)CC1CCC1; broken O-C in COC(=S)CC1CCC1 95.8, O-O in OO 50.1; formed O-O in COO 44.1, C-O in OC(=S)CC1CCC1 104.6; ΔH 145.9 - 148.7 = -2.8 kcal/mol

COC(=S)CCl + N -> CN + OC(=S)CCl; broken C-O in COC(=S)CCl 61.8, N-H in N 107.2; formed C-N in CN 84.2, O-H in OC(=S)CCl 82.8; ΔH 169.0 - 167.0 = 2.0 kcal/mol